## Calculated tautomers (isolated molecules, 298.15 K, ±0.4 to 0.8 kcal/mol)

| tautomer A | tautomer B | ΔH (A to B) (kcal/mol) | ΔG (A to B) (kcal/mol) |
| --- | --- | --- | --- |
| [O-][N+](O)=C=C(O)CBr | O=C(CBr)C[N+](=O)[O-] | -45.2 | -44.8 |
| [O-][N+](O)=CC(O)=CBr | O=C(CBr)C[N+](=O)[O-] | -12.6 | -13.3 |
| O=[N+]([O-])CC(O)=CBr | O=C(CBr)C[N+](=O)[O-] | -5.7 | -6.0 |
| O=C(C=[N+]([O-])O)CBr | O=C(CBr)C[N+](=O)[O-] | -3.4 | -4.3 |
| CC(O)=COS(C)(=O)=O | CC(=O)COS(C)(=O)=O | -8.6 | -8.8 |
| C=C(O)COS(C)(=O)=O | CC(=O)COS(C)(=O)=O | -10.0 | -10.8 |
| C=Cc1cnc(O)nc1N | C=Cc1c[nH]c(=O)nc1N | 0.9 | 0.7 |
| C=Cc1c[nH]c(O)nc1=N | C=Cc1c[nH]c(=O)nc1N | -14.5 | -14.7 |
| C=Cc1cnc(=O)[nH]c1N | C=Cc1c[nH]c(=O)nc1N | -6.5 | -6.7 |
| CC=C1C=NC(=O)NC1=N | C=Cc1c[nH]c(=O)nc1N | -11.0 | -10.6 |
| C=CC(C#CC)N=CCc1ccc([N+](=O)[O-])cc1 | C=CC(C#CC)NC=Cc1ccc([N+](=O)[O-])cc1 | -2.1 | -2.0 |
| C=C1C=CC(C(N)=O)N=C1 | Cc1ccc(C(N)=O)nc1 | -30.7 | -31.3 |
| Cc1ccc(C(=N)O)nc1 | Cc1ccc(C(N)=O)nc1 | -11.6 | -12.2 |
| C=C1C=CC(C(=N)O)N=C1 | Cc1ccc(C(N)=O)nc1 | -44.2 | -45.1 |
| C=c1ccc(=C(N)O)nc1 | Cc1ccc(C(N)=O)nc1 | -36.2 | -37.3 |
| C=CC(OCCC=CC(C)=O)[Si](C)(C)C | C=CC(OCC=CCC(C)=O)[Si](C)(C)C | 1.8 | 1.8 |
| C=CC(OCC=CC=C(C)O)[Si](C)(C)C | C=CC(OCC=CCC(C)=O)[Si](C)(C)C | -6.6 | -7.0 |
| C=CC(OCC=CCC(=C)O)[Si](C)(C)C | C=CC(OCC=CCC(C)=O)[Si](C)(C)C | -11.1 | -12.3 |
| C=CC(OCCC=CC(=C)O)[Si](C)(C)C | C=CC(OCC=CCC(C)=O)[Si](C)(C)C | -8.5 | -9.3 |
| COc1ccc[nH]c1=S | COc1cccnc1S | -2.8 | -3.1 |
| C=C(O)NCNC(=O)c1cccc(OC(=C)O)c1 | CC(=O)NCNC(=O)c1cccc(OC(C)=O)c1 | -51.0 | -52.5 |
| CC(=O)NCN=C(O)c1cccc(OC(C)=O)c1 | CC(=O)NCNC(=O)c1cccc(OC(C)=O)c1 | -10.1 | -11.0 |
| CC(=O)Oc1cccc(C(O)=NCN=C(C)O)c1 | CC(=O)NCNC(=O)c1cccc(OC(C)=O)c1 | -25.0 | -26.3 |
| C=C(O)Oc1cccc(C(=O)NCNC(C)=O)c1 | CC(=O)NCNC(=O)c1cccc(OC(C)=O)c1 | -25.2 | -25.9 |
| NC(Br)=C(O)OCC1CC1 | NC(Br)C(=O)OCC1CC1 | -29.6 | -29.2 |
| N=C(Br)C(O)OCC1CC1 | NC(Br)C(=O)OCC1CC1 | -21.8 | -21.4 |
| C=C(O)ON1CCC(Br)CC1 | CC(=O)ON1CCC(Br)CC1 | -22.3 | -23.1 |